Acidities, computed (gas phase, 298.15 K, from a machine-learned potential, ±0.6 kcal/mol)

**CC(=O)c1cccc(NCC(F)(F)F)c1**

ion formed	atom	deprotonation enthalpy (kcal/mol)
CC(=O)c1cccc([N-]CC(F)(F)F)c1	N	346.4
[CH2-]C(=O)c1cccc(NCC(F)(F)F)c1	C	360.3

**COc1cc(NC(C)=O)cc(Br)n1**

ion formed	atom	deprotonation enthalpy (kcal/mol)
COc1cc([N-]C(C)=O)cc(Br)n1	N	337.3
[CH2-]C(=O)Nc1cc(Br)nc(OC)c1	C	357.3